Distorted molecules: calculated positions (Å) and forces (meV/Å, ±9); atoms in the order of the SMILES, hydrogens last

**COCC[C@@H](N=O)c1ccco1**

Energy above the relaxed shape: 1922 meV

atom x y z Fx Fy Fz
C1 2.825 1.280 -0.665 2107 438 -800
O2 1.736 0.668 -1.190 -1302 2104 -1700
C3 1.434 -0.498 -0.628 455 -4262 -1523
C4 0.235 -1.141 -1.314 -2741 1651 8015
C5 -1.018 -0.170 -1.031 693 -1225 -1209
N6 -2.272 -0.684 -1.668 -383 -2819 -1436
O7 -2.206 -1.867 -2.108 118 3180 1258
C8 -1.422 0.066 0.355 742 278 5120
C9 -1.525 1.170 1.296 1152 1694 -8283
C10 -1.720 0.773 2.531 -1421 -3564 4522
C11 -1.778 -0.660 2.487 1405 3247 -2632
O12 -1.462 -1.070 1.212 -1059 1052 -385
H13 3.745 0.690 -0.814 -149 10 -150
H14 2.771 1.448 0.372 -426 265 1572
H15 2.951 2.230 -1.169 43 142 -40
H16 1.324 -0.462 0.417 -328 185 1551
H17 2.241 -1.232 -0.864 116 281 560
H18 -0.033 -2.126 -0.845 509 938 -388
H19 0.313 -1.253 -2.264 802 -586 -6141
H20 -0.848 0.805 -1.493 -40 -44 -37
H21 -1.436 2.198 0.827 -236 -1226 1179
H22 -1.919 1.394 3.415 207 -504 -574
H23 -1.875 -1.445 3.144 -266 -1233 1522

**CC#Cc1ccc([SiH3])[nH]1**

Energy above the relaxed shape: 1424 meV

atom x y z Fx Fy Fz
C1 3.666 2.087 0.940 -3262 -3574 2238
C2 2.394 1.311 0.497 -782 -552 -953
C3 1.382 0.714 0.055 8473 4953 3753
C4 0.321 0.154 -0.410 -4432 -3618 -4923
C5 -0.021 -0.274 -1.730 -469 719 1719
C6 -1.267 -0.874 -1.711 -699 -726 1608
C7 -1.645 -0.928 -0.298 -2366 -1384 -3695
Si8 -3.207 -1.564 0.518 1134 -1523 -1564
N9 -0.670 -0.332 0.317 265 1247 5662
H10 4.529 1.475 0.928 795 -570 -527
H11 3.513 2.303 2.004 -25 153 -168
H12 3.757 2.961 0.453 409 2797 -1897
H13 0.579 -0.064 -2.530 1248 375 -1955
H14 -1.815 -1.299 -2.558 260 253 548
H15 -4.374 -1.008 -0.070 -878 678 -331
H16 -3.088 -1.292 1.894 25 319 1449
H17 -3.372 -3.058 0.289 217 653 230
H18 -0.692 -0.175 1.344 88 -200 -1194